**Calculated geometry and vibrations of CCc1ccc(S)cc1, C8H10S (gas phase, Å, at the energy minimum)**

Harmonic vibrations (cm^-1): 31, 75, 87, 200, 205, 260, 349, 372, 406, 409, 532, 635, 646, 732, 791, 798, 830, 842, 933, 956, 977, 985, 1037, 1070, 1092, 1127, 1136, 1205, 1239, 1272, 1315, 1350, 1361, 1412, 1442, 1495, 1504, 1513, 1536, 1614, 1652, 2720, 3037, 3042, 3083, 3118, 3118, 3168, 3169, 3186, 3189
Zero-point energy: 408.2 kJ/mol
Entropy at 298.15 K (vibrations below 60 cm^-1 counted as 60): 401.3 J/(mol K)
Rotational constants (GHz): 4.349, 0.677, 0.620

19
CCc1ccc(S)cc1 C8H10S
H 1.9368 -0.7612 -3.1982
C 0.1535 -0.2272 2.0384
C -1.2126 0.0460 1.9823
H 0.5999 -0.5559 2.9674
H -2.8300 0.6931 0.7216
H 0.3130 -1.1638 -2.6310
H 2.2533 0.7669 -1.2584
C -0.9726 0.6172 -0.3469
H -1.4217 0.9528 -1.2734
H 0.8449 1.2438 -2.1868
C 1.2448 0.4608 -1.5408
C 0.9406 -0.0752 0.9045
S -2.1543 -0.1545 3.4610
C 1.3087 -0.8559 -2.3132
C 0.3942 0.3488 -0.3061
H 1.7172 -1.6486 -1.6874
H 2.0006 -0.2881 0.9645
H -3.3435 0.1297 2.9226
C -1.7729 0.4713 0.7799